## Bond dissociation enthalpies, computed (isolated molecules, 298.15 K, some bonds left out, machine-learned potential, ±2 kJ/mol)

### COc1cccc(C(C)(C)C)c1

bond: radicals formed, bond dissociation enthalpy (kJ/mol)
- C-O: [CH3] + CC(C)(C)c1cccc([O])c1, 268.9
- C-O: C[O] + CC(C)(C)c1c[c]ccc1, 424.7
- C-C: COc1c[c]ccc1 + C[C](C)C, 410.2
- C-C: COc1cccc([C](C)C)c1 + [CH3], 317.5
- C-H: [CH2]Oc1cccc(C(C)(C)C)c1 + [H], 407.3
- C-H: COc1[c]ccc(C(C)(C)C)c1 + [H], 472.2
- C-H: COc1c[c]cc(C(C)(C)C)c1 + [H], 468.7
- C-H: COc1cc[c]c(C(C)(C)C)c1 + [H], 469.8
- C-H: [CH2]C(C)(C)c1cccc(OC)c1 + [H], 427.4
- C-H: COc1[c]c(C(C)(C)C)ccc1 + [H], 465.4

### C=CCOc1nnon1

- C-C: [CH]=C + [CH2]Oc1nnon1, 421.7
- C-O: C=CC[O] + [c]1nnon1, 475.2
- C-H: [CH]=CCOc1nnon1 + [H], 467.7
- C-H: C=[C]COc1nnon1 + [H], 460.7
- C-H: C=C[CH]Oc1nnon1 + [H], 353.8

### C=CC(OC#N)C(C)(C)C

- C-C: [CH]=C + CC(C)(C)[CH]OC#N, 426.2
- C-O: C=C[CH]C(C)(C)C + N#C[O], 228.5
- C-O: C=CC([O])C(C)(C)C + [C]#N, 465.5
- C-C: C=C[CH]OC#N + C[C](C)C, 315.4
- C-C: C=CC(OC#N)[C](C)C + [CH3], 365.9
- C-H: [CH]=CC(OC#N)C(C)(C)C + [H], 469.2
- C-H: C=[C]C(OC#N)C(C)(C)C + [H], 457.7
- C-H: C=C[C](OC#N)C(C)(C)C + [H], 365.1
- C-H: [CH2]C(C)(C)C(C=C)OC#N + [H], 430.0

### C#CCC(O)=CC(=O)CP(C)C

- C-C: [C]#C + [CH2]C(O)=CC(=O)CP(C)C, 474.4
- C-O: C#CC[C]=CC(=O)CP(C)C + [OH], 509.2
- C-C: [CH]=C(O)CC#C + CP(C)C[C]=O, 460.1
- C-C: C#CCC(O)=C[C]=O + [CH2]P(C)C, 357.1
- C-P: C#CCC(O)=CC([CH2])=O + C[P]C, 287.8
- C-P: C#CCC(O)=CC(=O)C[P]C + [CH3], 310.8
- C-H: [C]#CCC(O)=CC(=O)CP(C)C + [H], 559.2
- C-H: C#C[CH]C(O)=CC(=O)CP(C)C + [H], 340.8
- O-H: C#CCC([O])=CC(=O)CP(C)C + [H], 405.7
- C-H: C#CCC(O)=[C]C(=O)CP(C)C + [H], 489.1
- C-H: C#CCC(O)=CC(=O)[CH]P(C)C + [H], 370.5
- C-H: C#CCC(O)=CC(=O)CP([CH2])C + [H], 407.4